Acidities, computed (gas phase, 298.15 K, from a machine-learned potential, ±0.02 eV):

C=C(CC(C)(CC#N)N(N)c1cc(C(=O)OCBr)on1)SC

ion formed	atom	deprotonation enthalpy (eV)
C=C(CC(C)([CH-]C#N)N(N)c1cc(C(=O)OCBr)on1)SC	C	15.293
C=C(CC(C)(CC#N)N([NH-])c1cc(C(=O)OCBr)on1)SC	N	15.632

NCc1cc(S)nc(Cc2ccccc2)n1

ion formed	atom	deprotonation enthalpy (eV)
NCc1cc([S-])nc(Cc2ccccc2)n1	S	14.236
[NH-]Cc1cc(S)nc(Cc2ccccc2)n1	N	16.506

NN1CC(F)CC1=O

ion formed	atom	deprotonation enthalpy (eV)
NN1CC(F)[CH-]C1=O	C	15.557
[NH-]N1CC(F)CC1=O	N	16.055

O=[N+]([O-])c1ccc(C(CBr)=NO)cc1

ion formed	atom	deprotonation enthalpy (eV)
O=[N+]([O-])c1ccc(C(CBr)=N[O-])cc1	O	14.298

CC(=O)OCC(O)CC#N

ion formed	atom	deprotonation enthalpy (eV)
[CH2-]C(=O)OCC(O)CC#N	C	15.267
CC(=O)OCC([O-])CC#N	O	15.393
CC(=O)OCC(O)[CH-]C#N	C	15.605

C#CC(CS(C)(=O)=O)OC(C)=O

ion formed	atom	deprotonation enthalpy (eV)
C#CC([CH-]S(C)(=O)=O)OC(C)=O	C	15.349
C#CC(CS(C)(=O)=O)OC([CH2-])=O	C	15.439
[C-]#CC(CS(C)(=O)=O)OC(C)=O	C	15.561
C#CC(CS([CH2-])(=O)=O)OC(C)=O	C	15.614

O=CCCCc1ccc([N+](=O)[O-])cc1

ion formed	atom	deprotonation enthalpy (eV)
O=C[CH-]CCc1ccc([N+](=O)[O-])cc1	C	15.232

CSC=Cc1cccc(O)c1

ion formed	atom	deprotonation enthalpy (eV)
CSC=Cc1cccc([O-])c1	O	14.954

NCCc1cccc(Cl)c1

ion formed	atom	deprotonation enthalpy (eV)
[NH-]CCc1cccc(Cl)c1	N	16.846